Enthalpies of homolysis, computed (gas phase, 298.15 K, some bonds left out, ±0.5 kcal/mol)

C=CC=C(C(N)=O)C(=O)S(C)=O

| bond | radicals formed | enthalpy of homolysis (kcal/mol) |
| --- | --- | --- |
| C-C | vinyl radical ([CH]=C) + [CH]=C(C(N)=O)C(=O)S(C)=O | 117.0 |
| C-C | C=CC=[C]C(=O)S(C)=O + N[C]=O | 95.4 |
| C-N | C=CC=C([C]=O)C(=O)S(C)=O + amino radical ([NH2]) | 101.0 |
| C-S | C=CC=C([C]=O)C(N)=O + C[S]=O | 41.4 |
| C-S | C=CC=C(C(N)=O)C(=O)[S]=O + methyl radical ([CH3]) | 53.1 |
| C-H | [CH]=CC=C(C(N)=O)C(=O)S(C)=O + hydrogen atom ([H]) | 112.2 |
| C-H | C=[C]C=C(C(N)=O)C(=O)S(C)=O + hydrogen atom ([H]) | 97.4 |
| C-H | C=C[C]=C(C(N)=O)C(=O)S(C)=O + hydrogen atom ([H]) | 104.0 |
| N-H | C=CC=C(C([NH])=O)C(=O)S(C)=O + hydrogen atom ([H]) | 111.5 |
| C-H | [CH2]S(=O)C(=O)C(=CC=C)C(N)=O + hydrogen atom ([H]) | 100.2 |

CC1CCCC(Cc2cccc(O)n2)C(S)C1

| bond | radicals formed | enthalpy of homolysis (kcal/mol) |
| --- | --- | --- |
| C-C | methyl radical ([CH3]) + Oc1cccc(CC2CCC[CH]CC2S)n1 | 86.4 |
| C-C | CC1CCC[CH]C(S)C1 + [CH2]c1cccc(O)n1 | 73.7 |
| C-C | [CH2]C1CCCC(C)CC1S + Oc1ccc[c]n1 | 101.6 |
| C-O | CC1CCCC(Cc2ccc[c]n2)C(S)C1 + hydroxyl radical ([OH]) | 114.6 |
| C-S | CC1C[CH]C(Cc2cccc(O)n2)CCC1 + sulfanyl radical ([SH]) | 71.3 |
| C-H | [CH2]C1CCCC(Cc2cccc(O)n2)C(S)C1 + hydrogen atom ([H]) | 102.1 |
| C-H | C[C]1CCCC(Cc2cccc(O)n2)C(S)C1 + hydrogen atom ([H]) | 94.8 |
| C-H | CC1[CH]CCC(Cc2cccc(O)n2)C(S)C1 + hydrogen atom ([H]) | 95.3 |
| C-H | CC1C[CH]CC(Cc2cccc(O)n2)C(S)C1 + hydrogen atom ([H]) | 95.5 |
| C-H | CC1CC[CH]C(Cc2cccc(O)n2)C(S)C1 + hydrogen atom ([H]) | 95.1 |
| C-H | CC1CCC[C](Cc2cccc(O)n2)C(S)C1 + hydrogen atom ([H]) | 94.5 |
| C-H | CC1CCCC([CH]c2cccc(O)n2)C(S)C1 + hydrogen atom ([H]) | 90.9 |
| C-H | CC1CCCC(Cc2[c]ccc(O)n2)C(S)C1 + hydrogen atom ([H]) | 114.7 |
| C-H | CC1CCCC(Cc2c[c]cc(O)n2)C(S)C1 + hydrogen atom ([H]) | 112.3 |
| C-H | CC1CCCC(Cc2cc[c]c(O)n2)C(S)C1 + hydrogen atom ([H]) | 115.4 |
| O-H | CC1CCCC(Cc2cccc([O])n2)C(S)C1 + hydrogen atom ([H]) | 96.7 |
| C-H | CC1CCCC(Cc2cccc(O)n2)[C](S)C1 + hydrogen atom ([H]) | 90.6 |
| S-H | CC1CCCC(Cc2cccc(O)n2)C([S])C1 + hydrogen atom ([H]) | 86.8 |
| C-H | CC1[CH]C(S)C(Cc2cccc(O)n2)CCC1 + hydrogen atom ([H]) | 97.7 |

CPC(F)(F)F

| bond | radicals formed | enthalpy of homolysis (kcal/mol) |
| --- | --- | --- |
| C-P | methyl radical ([CH3]) + FC(F)(F)[PH] | 75.7 |
| C-P | C[PH] + F[C](F)F | 74.8 |
| C-F | CP[C](F)F + fluorine atom ([F]) | 121.5 |
| C-H | [CH2]PC(F)(F)F + hydrogen atom ([H]) | 99.8 |
| P-H | C[P]C(F)(F)F + hydrogen atom ([H]) | 81.5 |

CN(CCO)C(=O)CS(C)(=O)=O

| bond | radicals formed | enthalpy of homolysis (kcal/mol) |
| --- | --- | --- |
| C-N | methyl radical ([CH3]) + CS(=O)(=O)CC(=O)[N]CCO | 91.1 |
| C-N | C[N]C(=O)CS(C)(=O)=O + [CH2]CO | 94.1 |
| C-C | [CH2]N(C)C(=O)CS(C)(=O)=O + [CH2]O | 82.8 |
| C-O | [CH2]CN(C)C(=O)CS(C)(=O)=O + hydroxyl radical ([OH]) | 97.3 |
| C-N | C[N]CCO + CS(=O)(=O)C[C]=O | 96.3 |
| C-C | CN([C]=O)CCO + [CH2]S(C)(=O)=O | 91.3 |
| C-S | [CH2]C(=O)N(C)CCO + C[S](=O)=O | 70.2 |
| C-S | CN(CCO)C(=O)C[S](=O)=O + methyl radical ([CH3]) | 75.2 |
| C-H | [CH2]N(CCO)C(=O)CS(C)(=O)=O + hydrogen atom ([H]) | 93.9 |
| C-H | CN([CH]CO)C(=O)CS(C)(=O)=O + hydrogen atom ([H]) | 96.1 |
| C-H | CN(C[CH]O)C(=O)CS(C)(=O)=O + hydrogen atom ([H]) | 94.0 |
| O-H | CN(CC[O])C(=O)CS(C)(=O)=O + hydrogen atom ([H]) | 107.7 |
| C-H | CN(CCO)C(=O)[CH]S(C)(=O)=O + hydrogen atom ([H]) | 100.7 |
| C-H | [CH2]S(=O)(=O)CC(=O)N(C)CCO + hydrogen atom ([H]) | 104.7 |

CC(=O)Oc1cc(C#N)no1

| bond | radicals formed | enthalpy of homolysis (kcal/mol) |
| --- | --- | --- |
| C-C | methyl radical ([CH3]) + N#Cc1cc(O[C]=O)on1 | 98.0 |
| C-O | acetyl radical (C[C]=O) + N#Cc1cc([O])on1 | 67.4 |
| C-O | CC([O])=O + N#Cc1c[c]on1 | 106.5 |
| C-C | CC(=O)Oc1c[c]no1 + [C]#N | 132.2 |
| C-H | [CH2]C(=O)Oc1cc(C#N)no1 + hydrogen atom ([H]) | 98.3 |
| C-H | CC(=O)Oc1[c]c(C#N)no1 + hydrogen atom ([H]) | 123.5 |